Calculated reaction energies (isolated molecules, 298.15 K, ±3 kJ/mol)

reaction	type	heat of reaction (kJ/mol)	ΔG (kJ/mol)
C#CCNC(=O)CN + O=C=O ⇌ C#CCNC(=O)C(N)C(=O)O	reverse of the loss of carbon dioxide	11.8	61.9
C=CCNC(=O)C(N)C(=O)O ⇌ C#CCNC(=O)C(N)C(=O)O + [H][H]	reverse of the hydrogenation of the C#C bond to C=C	180.5	142.4
C#CCNC(=O)C(N)(Cl)C(=O)O + Cl ⇌ C#CCNC(=O)C(N)C(=O)O + ClCl	reverse of the chlorination of a saturated carbon	111.8	109.0
C#CC(Cl)NC(=O)C(N)C(=O)O + Cl ⇌ C#CCNC(=O)C(N)C(=O)O + ClCl	reverse of the chlorination of a saturated carbon	112.1	109.1
C#CC(Cl)NC(=O)C(N)C(C)C + Cl ⇌ C#CCNC(=O)C(N)C(C)C + ClCl	reverse of the chlorination of a saturated carbon	117.9	114.1
C#CCNC(=O)CN + CC(C)C ⇌ C#CCNC(=O)C(N)C(C)C + C	reverse of the exchange of groups with methane	-23.0	-14.8
C#CCN + CC(C)C(N)C(=O)O ⇌ C#CCNC(=O)C(N)C(C)C + O	reverse of the hydrolysis of the C(=O)-N bond	-28.7	-23.9
C=CCNC(=O)C(N)C(C)C ⇌ C#CCNC(=O)C(N)C(C)C + [H][H]	reverse of the hydrogenation of the C#C bond to C=C	174.6	136.9
C#CCNC(=O)C(C)N + C=C ⇌ C#CCNC(=O)C(N)C=C + C	reverse of the exchange of groups with methane	-16.1	-10.7
C#CC + C=CC(N)C(=O)NC ⇌ C#CCNC(=O)C(N)C=C + C	reverse of the exchange of groups with methane	-3.2	4.5
C#CCNC(=O)C(N)C1CC=CCC1 ⇌ C#CCNC(=O)C(N)C=C + C=CC=C	reverse of the Diels-Alder reaction with 1,3-butadiene	168.1	106.1
C#CCNC(=O)C(N)C(Br)CBr ⇌ C#CCNC(=O)C(N)C=C + BrBr	reverse of the addition of bromine to the C=C bond	132.9	83.5
C#CCNC(=O)C(N)CO ⇌ C#CCNC(=O)C(N)C=O + [H][H]	reverse of the hydrogenation of the C=O bond	78.3	40.7
C#CCNC(=O)C(N)C(O)C#N ⇌ C#CCNC(=O)C(N)C=O + C#N	reverse of the addition of hydrogen cyanide to the carbonyl group	65.6	16.5
C#CCNC(=O)C(N)C(O)OC ⇌ C#CCNC(=O)C(N)C=O + CO	reverse of the addition of methanol to the carbonyl group	51.5	-4.4
C#CC + CNC(=O)C(N)C=O ⇌ C#CCNC(=O)C(N)C=O + C	reverse of the exchange of groups with methane	-2.3	5.2